## Computed vibrations (gas phase, harmonic)

### C[Si](C)(C)[C@H]1S[C@@]2(C=O)CCC[C@H]2N1C(F)F, C11H19F2NOSSi

Vibrational wavenumbers, cm⁻¹: 20, 36, 44, 64, 78, 102, 131, 134, 151, 158, 166, 170, 192, 195, 214, 224, 237, 251, 277, 312, 340, 362, 387, 440, 484, 527, 554, 572, 623, 670, 686, 698, 704, 710, 717, 746, 764, 781, 807, 840, 866, 866, 878, 893, 917, 928, 938, 982, 1001, 1010, 1054, 1081, 1112, 1123, 1159, 1177, 1188, 1198, 1225, 1248, 1279, 1290, 1293, 1297, 1300, 1309, 1338, 1350, 1366, 1372, 1383, 1413, 1442, 1454, 1459, 1461, 1466, 1475, 1478, 1487, 1494, 1509, 1770, 2926, 2973, 3026, 3028, 3028, 3031, 3052, 3056, 3060, 3105, 3110, 3112, 3114, 3115, 3118, 3118, 3121, 3144, 3159
Zero-point energy: 761 kJ/mol
Entropy at 298.15 K (vibrations below 60 cm^-1 counted as 60): 602.1 J/(mol K)
Rotational constants (GHz): 0.511, 0.324, 0.267

### C[Si](C)(C)[C@H]1S[C@@]2(C=O)CCC[C@@H]2N1C(F)F, C11H19F2NOSSi

Vibrational wavenumbers, cm⁻¹: 29, 37, 45, 64, 92, 124, 140, 147, 150, 161, 167, 174, 183, 190, 195, 214, 243, 252, 280, 300, 319, 358, 415, 469, 487, 527, 545, 593, 601, 642, 649, 681, 700, 706, 725, 751, 766, 781, 784, 817, 866, 866, 870, 876, 886, 904, 942, 998, 999, 1015, 1043, 1057, 1116, 1133, 1143, 1163, 1204, 1218, 1230, 1255, 1276, 1282, 1286, 1290, 1296, 1321, 1337, 1354, 1369, 1379, 1418, 1431, 1456, 1459, 1462, 1463, 1468, 1471, 1480, 1486, 1499, 1519, 1754, 3015, 3025, 3027, 3028, 3032, 3056, 3061, 3073, 3082, 3109, 3109, 3112, 3116, 3116, 3118, 3126, 3134, 3144, 3149
Zero-point energy: 762 kJ/mol
Entropy at 298.15 K (vibrations below 60 cm^-1 counted as 60): 599.2 J/(mol K)
Rotational constants (GHz): 0.583, 0.318, 0.270

### C[Si](C)(C)[C@H]1SC[C@@H](B(O)O)c2c1ccc1c2CC1, C14H21BO2SSi

Vibrational wavenumbers, cm⁻¹: 38, 46, 51, 59, 82, 101, 121, 147, 154, 172, 177, 183, 193, 204, 213, 221, 238, 250, 264, 292, 305, 334, 365, 425, 434, 484, 511, 524, 556, 573, 595, 605, 621, 640, 680, 684, 697, 700, 708, 746, 756, 764, 769, 784, 797, 821, 831, 842, 863, 867, 876, 889, 928, 962, 970, 1008, 1030, 1042, 1046, 1055, 1094, 1105, 1143, 1155, 1190, 1203, 1206, 1213, 1218, 1238, 1257, 1267, 1282, 1284, 1287, 1295, 1327, 1341, 1382, 1428, 1456, 1457, 1462, 1464, 1467, 1469, 1471, 1475, 1482, 1488, 1504, 1624, 1650, 2981, 3012, 3024, 3026, 3027, 3051, 3057, 3067, 3101, 3102, 3105, 3106, 3120, 3122, 3122, 3123, 3124, 3181, 3197, 3832, 3855
Zero-point energy: 855 kJ/mol
Entropy at 298.15 K (vibrations below 60 cm^-1 counted as 60): 619.7 J/(mol K)
Rotational constants (GHz): 0.415, 0.297, 0.215